Computed isomers (isolated molecules, 298.15 K)

**C13H18N6O3 (±0.9 kcal/mol)**

| isomer | ΔH relative to the lowest isomer listed (kcal/mol) |
| --- | --- |
| CN1CC[C@@H](C(=O)Nc2cnnc(NC(=O)C/C=N\O)c2)C1 | 31.4 |
| COc1ccc(NCC(N)=O)cc1[C@@H](C)CNc1nnno1 | 25.6 |
| NC(=O)NNc1cnnc(NC(=O)[C@@H]2CCO[C@@H]3CC[C@@H]32)c1 | 22.2 |
| COC(=O)N1CC[C@@](CCc2ccn[nH]2)(Oc2cn[nH]n2)C1 | 16.7 |
| O=C(O)[C@@](COC1CCCC1)(Nc1ncn[nH]1)c1cc[nH]n1 | 0.0 |

**C8H10FN3O2S2 (±0.3 kcal/mol)**

| isomer | ΔH relative to the lowest isomer listed (kcal/mol) |
| --- | --- |
| Cc1nccnc1S(=O)(=O)N[C@@H]1S[C@]1(C)F | 0.0 |
| Cc1nccnc1S(=O)(=O)N[C@@H]1S[C@@]1(C)F | 0.0 |